# Proton affinities, calculated (gas phase, 298.15 K, from a machine-learned potential, ±0.5 kcal/mol)

## C#CC=N

ion formed	atom	proton affinity (kcal/mol)
C#CC=[NH2+]	N	210.8

## CSCCC(Br)S(C)=O

ion formed	atom	proton affinity (kcal/mol)
CSCCC(Br)S(C)=[OH+]	O	217.3
C[SH+]CCC(Br)S(C)=O	S	202.3

## CC#CC(CO)CC(N)=O

ion formed	atom	proton affinity (kcal/mol)
CC#CC(CO)CC(N)=[OH+]	O	222.4